**Calculated conformers (isolated molecules, atoms numbered as in the SMILES, hydrogens last, ±0.1 kcal/mol)**

O=C(/C=C/CC(F)(F)F)CBr:

{"conformer": "1", "shape": "O1-C2-C3-C4 -2°; C3-C4-C5-C6 123°; C4-C5-C6-F7 179°; O1-C2-C10-Br11 -118°", "relative_energy_kcal_per_mol": 0.00}
{"conformer": "2", "shape": "O1-C2-C3-C4 178°; C3-C4-C5-C6 121°; C4-C5-C6-F7 178°; O1-C2-C10-Br11 107°", "relative_energy_kcal_per_mol": 0.12}
{"conformer": "3", "shape": "O1-C2-C3-C4 -3°; C3-C4-C5-C6 120°; C4-C5-C6-F7 -63°; O1-C2-C10-Br11 120°", "relative_energy_kcal_per_mol": 0.20}
{"conformer": "4", "shape": "O1-C2-C3-C4 -2°; C3-C4-C5-C6 -4°; C4-C5-C6-F7 61°; O1-C2-C10-Br11 118°", "relative_energy_kcal_per_mol": 0.77}
{"conformer": "5", "shape": "O1-C2-C3-C4 -178°; C3-C4-C5-C6 123°; C4-C5-C6-F7 -61°; O1-C2-C10-Br11 0°", "relative_energy_kcal_per_mol": 1.80}

O=C(/C=C\CC(F)(F)F)CBr:

{"conformer": "1", "shape": "O1-C2-C3-C4 1°; C3-C4-C5-C6 179°; C4-C5-C6-F7 60°; O1-C2-C10-Br11 -117°", "relative_energy_kcal_per_mol": 0.00}
{"conformer": "2", "shape": "O1-C2-C3-C4 -8°; C3-C4-C5-C6 -166°; C4-C5-C6-F7 60°; O1-C2-C10-Br11 121°", "relative_energy_kcal_per_mol": 0.06}

CC(C)c1ccc2ccccc2c1:

{"conformer": "1", "shape": "C1-C2-C4-C5 62°", "relative_energy_kcal_per_mol": 0.00}
{"conformer": "2", "shape": "C1-C2-C4-C5 117°", "relative_energy_kcal_per_mol": 0.53}

CC(C)c1ccccc1C(=O)OCSCB(O)O:

{"conformer": "1", "shape": "C1-C2-C4-C5 -16°; C8-C9-C10-O11 137°; C9-C10-O12-C13 -178°; C10-O12-C13-S14 80°; O12-C13-S14-C15 65°", "relative_energy_kcal_per_mol": 0.00}
{"conformer": "2", "shape": "C1-C2-C4-C5 87°; C8-C9-C10-O11 -150°; C9-C10-O12-C13 -178°; C10-O12-C13-S14 171°; O12-C13-S14-C15 75°", "relative_energy_kcal_per_mol": 0.03}
{"conformer": "3", "shape": "C1-C2-C4-C5 39°; C8-C9-C10-O11 148°; C9-C10-O12-C13 176°; C10-O12-C13-S14 174°; O12-C13-S14-C15 68°", "relative_energy_kcal_per_mol": 1.43}
{"conformer": "4", "shape": "C1-C2-C4-C5 -135°; C8-C9-C10-O11 48°; C9-C10-O12-C13 175°; C10-O12-C13-S14 84°; O12-C13-S14-C15 71°", "relative_energy_kcal_per_mol": 2.33}

O=C(N[C@@H]1CCOS1)c1ncnnc1C(F)(F)F:

{"conformer": "1", "shape": "O1-C2-N3-C4 5°; C2-N3-C4-C5 -86°; O1-C2-C9-N10 -158°; N13-C14-C15-F16 -16°", "relative_energy_kcal_per_mol": 0.00}
{"conformer": "2", "shape": "O1-C2-N3-C4 4°; C2-N3-C4-C5 -82°; O1-C2-C9-N10 -152°; N13-C14-C15-F16 102°", "relative_energy_kcal_per_mol": 0.00}
{"conformer": "3", "shape": "O1-C2-N3-C4 1°; C2-N3-C4-C5 -79°; O1-C2-C9-N10 167°; N13-C14-C15-F16 128°", "relative_energy_kcal_per_mol": 0.12}
{"conformer": "4", "shape": "O1-C2-N3-C4 8°; C2-N3-C4-C5 -163°; O1-C2-C9-N10 -153°; N13-C14-C15-F16 -137°", "relative_energy_kcal_per_mol": 0.12}
{"conformer": "5", "shape": "O1-C2-N3-C4 3°; C2-N3-C4-C5 -91°; O1-C2-C9-N10 -171°; N13-C14-C15-F16 -126°", "relative_energy_kcal_per_mol": 0.66}

C[C@@H]1C[C@@]2(B(O)O)CCCC[C@]2(C#N)CN1:

{"conformer": "1", "shape": "C3-C4-B5-O6 -125°; C4-B5-O6-H23 -179°; C4-B5-O7-H24 179°; C1 on C2 axial; B5 on C4 axial; C8 on C4 equatorial; C11 on C12 equatorial; C13 on C12 axial; C3 on C4 equatorial; B5 on C4 axial; C13 on C12 axial; C15 on C12 equatorial", "relative_energy_kcal_per_mol": 0.00}
{"conformer": "2", "shape": "C3-C4-B5-O6 -125°; C4-B5-O6-H23 -179°; C4-B5-O7-H24 178°; C1 on C2 axial; B5 on C4 axial; C8 on C4 equatorial; C11 on C12 equatorial; C13 on C12 axial; C3 on C4 equatorial; B5 on C4 axial; C13 on C12 axial; C15 on C12 equatorial", "relative_energy_kcal_per_mol": 2.09}